# Computed conformers (gas phase, atoms numbered as in the SMILES, hydrogens last, machine-learned potential, ±0.4 kJ/mol)

## CN1CCN(N)CC1

conformer	shape	energy above the lowest (kJ/mol)
1	C4-N5-N6-H16 81°; C1 on N2 equatorial; N6 on N5 equatorial	0.0
2	C4-N5-N6-H16 -177°; C1 on N2 equatorial; N6 on N5 equatorial	10.5
3	C4-N5-N6-H16 -33°; C1 on N2 equatorial; N6 on N5 axial	11.7
4	C4-N5-N6-H16 -68°; C1 on N2 equatorial; N6 on N5 axial	21.1
5	C4-N5-N6-H16 -158°	31.0

## CC1CCN(c2ccccc2)CC1

conformer	shape	energy above the lowest (kJ/mol)
1	C4-N5-C6-C7 -8°	0.0
2	C4-N5-C6-C7 161°	21.8
3	C4-N5-C6-C7 2°	22.2
4	C4-N5-C6-C7 148°	24.4

## O=C(O)[C@H](CF)CB(O)O

conformer	shape	energy above the lowest (kJ/mol)
1	O1-C2-O3-H11 0°; O1-C2-C4-C5 -163°; C2-C4-C5-F6 171°; C2-C4-C7-B8 -72°; C4-C7-B8-O9 -156°; hydrogen bond O10-H···O1 1.86 Å	0.0
2	O1-C2-O3-H11 -1°; O1-C2-C4-C5 121°; C2-C4-C5-F6 178°; C2-C4-C7-B8 72°; C4-C7-B8-O9 -69°; hydrogen bond O9-H···O1 1.98 Å	9.0
3	O1-C2-O3-H11 1°; O1-C2-C4-C5 -138°; C2-C4-C5-F6 58°; C2-C4-C7-B8 -167°; C4-C7-B8-O9 8°	11.3
4	O1-C2-O3-H11 -2°; O1-C2-C4-C5 -23°; C2-C4-C5-F6 -175°; C2-C4-C7-B8 66°; C4-C7-B8-O9 -87°	17.9

18
O=C(O)[C@H](CF)CB(O)O conformer 1, 0.0 kJ/mol
O -0.170 2.157 0.666
C 0.690 1.351 0.395
O 1.888 1.729 -0.072
C 0.534 -0.142 0.507
C 1.878 -0.850 0.511
F 1.666 -2.186 0.811
C -0.380 -0.667 -0.615
B -1.929 -0.340 -0.520
O -2.760 -1.192 -1.187
O -2.476 0.695 0.163
H 1.872 2.694 -0.132
H 0.056 -0.323 1.473
H 2.358 -0.797 -0.465
H 2.548 -0.444 1.267
H 0.001 -0.321 -1.582
H -0.280 -1.753 -0.637
H -3.676 -0.916 -1.109
H -1.820 1.305 0.527

18
O=C(O)[C@H](CF)CB(O)O conformer 2, 9.0 kJ/mol
O -0.673 -0.630 -2.072
C -1.253 -0.160 -1.124
O -2.425 0.484 -1.254
C -0.802 -0.216 0.317
C -0.655 1.201 0.855
F -0.287 1.126 2.190
C 0.477 -1.039 0.502
B 1.802 -0.338 -0.040
O 2.030 -0.151 -1.362
O 2.767 0.135 0.799
H -2.642 0.477 -2.195
H -1.630 -0.677 0.863
H -1.589 1.754 0.794
H 0.132 1.744 0.328
H 0.343 -1.999 -0.002
H 0.569 -1.257 1.566
H 1.293 -0.475 -1.889
H 2.541 0.022 1.722

18
O=C(O)[C@H](CF)CB(O)O conformer 3, 11.3 kJ/mol
O 2.068 -0.616 2.091
C 1.089 -0.941 1.474
O 0.743 -2.234 1.292
C 0.154 0.008 0.766
C -1.295 -0.373 0.973
F -1.577 -0.400 2.331
C 0.500 0.032 -0.731
B -0.165 1.199 -1.561
O -0.847 2.177 -0.910
O -0.062 1.287 -2.920
H 1.408 -2.757 1.757
H 0.330 0.992 1.198
H -1.500 -1.365 0.574
H -1.947 0.364 0.511
H 0.263 -0.939 -1.177
H 1.584 0.144 -0.836
H -1.176 2.850 -1.511
H 0.431 0.571 -3.319

18
O=C(O)[C@H](CF)CB(O)O conformer 4, 17.9 kJ/mol
O 1.735 -1.944 0.036
C 0.865 -1.350 -0.544
O -0.099 -1.991 -1.244
C 0.740 0.154 -0.597
C 1.486 0.718 0.603
F 1.292 2.096 0.644
C -0.710 0.661 -0.672
B -1.537 0.350 0.649
O -2.188 -0.831 0.831
O -1.592 1.220 1.692
H 0.113 -2.932 -1.180
H 1.267 0.457 -1.507
H 1.101 0.306 1.535
H 2.554 0.530 0.541
H -0.668 1.736 -0.848
H -1.187 0.216 -1.545
H -2.094 -1.408 0.072
H -1.078 2.013 1.534

## O=C(O)Cc1cnncc1NC[C@H]1CC[C@H]2[C@@H]1CCC[C@H]2C(F)F

conformer	shape	energy above the lowest (kJ/mol)
1	O1-C2-O3-H25 -1°; O1-C2-C4-C5 81°; C2-C4-C5-C6 111°; C9-C10-N11-C12 -7°; C10-N11-C12-C13 -180°; C15 on C16 axial; C13 on C17 equatorial; C22 on C21 equatorial; hydrogen bond N11-H···O1 2.03 Å	0.0
2	O1-C2-O3-H25 1°; O1-C2-C4-C5 -79°; C2-C4-C5-C6 -110°; C9-C10-N11-C12 9°; C10-N11-C12-C13 -179°; C15 on C16 axial; C13 on C17 equatorial; C22 on C21 equatorial; hydrogen bond N11-H···O1 2.03 Å	1.7
3	O1-C2-O3-H25 1°; O1-C2-C4-C5 -79°; C2-C4-C5-C6 -108°; C9-C10-N11-C12 9°; C10-N11-C12-C13 -179°; hydrogen bond N11-H···O1 2.07 Å	10.2
4	O1-C2-O3-H25 1°; O1-C2-C4-C5 -82°; C2-C4-C5-C6 -110°; C9-C10-N11-C12 9°; C10-N11-C12-C13 174°; hydrogen bond N11-H···O1 2.04 Å	10.8
5	O1-C2-O3-H25 1°; O1-C2-C4-C5 -80°; C2-C4-C5-C6 -108°; C9-C10-N11-C12 8°; C10-N11-C12-C13 178°; hydrogen bond N11-H···O1 2.08 Å	18.3

## O=C(O)Cc1cnncc1NC[C@H]1CC[C@H]2[C@@H]1CCC[C@@H]2C(F)F

conformer	shape	energy above the lowest (kJ/mol)
1	O1-C2-O3-H25 1°; O1-C2-C4-C5 -80°; C2-C4-C5-C6 -111°; C9-C10-N11-C12 9°; C10-N11-C12-C13 174°; C15 on C16 equatorial; C13 on C17 axial; C22 on C21 equatorial; hydrogen bond N11-H···O1 2.03 Å	0.0
2	O1-C2-O3-H25 1°; O1-C2-C4-C5 -80°; C2-C4-C5-C6 -110°; C9-C10-N11-C12 8°; C10-N11-C12-C13 175°; C15 on C16 equatorial; C13 on C17 axial; C22 on C21 equatorial; hydrogen bond N11-H···O1 2.03 Å	3.8
3	O1-C2-O3-H25 1°; O1-C2-C4-C5 -81°; C2-C4-C5-C6 -110°; C9-C10-N11-C12 7°; C10-N11-C12-C13 -179°; C15 on C16 axial; C13 on C17 equatorial; C22 on C21 axial; hydrogen bond N11-H···O1 2.04 Å	4.4
4	O1-C2-O3-H25 2°; O1-C2-C4-C5 -104°; C2-C4-C5-C6 98°; C9-C10-N11-C12 -3°; C10-N11-C12-C13 80°; C15 on C16 equatorial; C13 on C17 axial; C22 on C21 equatorial	7.9
5	O1-C2-O3-H25 -2°; O1-C2-C4-C5 96°; C2-C4-C5-C6 -100°; C9-C10-N11-C12 12°; C10-N11-C12-C13 71°; C15 on C16 axial; C13 on C17 equatorial; C22 on C21 axial	10.6

## O=C(O)Cc1cnncc1NC[C@H]1CC[C@@H]2[C@H]1CCC[C@@H]2C(F)F

conformer	shape	energy above the lowest (kJ/mol)
1	O1-C2-O3-H25 1°; O1-C2-C4-C5 -82°; C2-C4-C5-C6 -111°; C9-C10-N11-C12 12°; C10-N11-C12-C13 72°; C15 on C16 axial; C13 on C17 equatorial; C22 on C21 equatorial; hydrogen bond N11-H···O1 2.06 Å	0.0
2	O1-C2-O3-H25 -1°; O1-C2-C4-C5 80°; C2-C4-C5-C6 110°; C9-C10-N11-C12 -7°; C10-N11-C12-C13 -174°; C15 on C16 axial; C13 on C17 equatorial; C22 on C21 equatorial; hydrogen bond N11-H···O1 2.05 Å	2.2
3	O1-C2-O3-H25 -1°; O1-C2-C4-C5 81°; C2-C4-C5-C6 110°; C9-C10-N11-C12 -3°; C10-N11-C12-C13 81°; C15 on C16 axial; C13 on C17 equatorial; C22 on C21 equatorial; hydrogen bond N11-H···O1 2.03 Å	2.8
4	O1-C2-O3-H25 1°; O1-C2-C4-C5 -82°; C2-C4-C5-C6 -111°; C9-C10-N11-C12 3°; C10-N11-C12-C13 -81°; C15 on C16 axial; C13 on C17 equatorial; C22 on C21 equatorial; hydrogen bond N11-H···O1 2.02 Å	3.7